## Conformers of C=CC[C@@H](C=C)C[C@H](C=C)[N+](=O)[O-], calculated (gas phase, atoms numbered as in the SMILES, hydrogens last, ±0.4 kJ/mol)

| conformer | shape | energy above the lowest (kJ/mol) |
| --- | --- | --- |
| 1 | C1-C2-C3-C4 -125°; C2-C3-C4-C5 -72°; C3-C4-C5-C6 122°; C3-C4-C7-C8 55°; C4-C7-C8-C9 176° | 0.0 |
| 2 | C1-C2-C3-C4 129°; C2-C3-C4-C5 174°; C3-C4-C5-C6 -119°; C3-C4-C7-C8 77°; C4-C7-C8-C9 175° | 5.3 |
| 3 | C1-C2-C3-C4 -118°; C2-C3-C4-C5 62°; C3-C4-C5-C6 122°; C3-C4-C7-C8 61°; C4-C7-C8-C9 174° | 5.4 |
| 4 | C1-C2-C3-C4 111°; C2-C3-C4-C5 -71°; C3-C4-C5-C6 124°; C3-C4-C7-C8 55°; C4-C7-C8-C9 177° | 6.6 |
| 5 | C1-C2-C3-C4 129°; C2-C3-C4-C5 169°; C3-C4-C5-C6 115°; C3-C4-C7-C8 76°; C4-C7-C8-C9 177° | 7.4 |